## Computed conformers of C[C@@]12CCC[C@]13CNCC[C@@H]3[C@@H](CC(=O)C1CCCCC1)CC2 (gas phase, atoms numbered as in the SMILES, hydrogens last, ±0.4 kJ/mol)

conformer  shape                                                              ΔE (kJ/mol)
1          C11-C12-C13-C14 -168°; C12-C13-C14-O15 29°; C13-C14-C16-C17 -164°  0.0
2          C11-C12-C13-C14 -166°; C12-C13-C14-O15 25°; C13-C14-C16-C17 -59°   1.2
3          C11-C12-C13-C14 -171°; C12-C13-C14-O15 -129°; C13-C14-C16-C17 53°  2.0
4          C11-C12-C13-C14 -83°; C12-C13-C14-O15 -46°; C13-C14-C16-C17 -163°  2.1
5          C11-C12-C13-C14 -166°; C12-C13-C14-O15 28°; C13-C14-C16-C17 -60°   2.8